Calculated proton affinities (isolated molecules, 298.15 K, ±1.9 kJ/mol):

OC1CC1C=CBr:

ion formed: atom, proton affinity (kJ/mol)
[OH2+]C1CC1C=CBr: O, 797

OC1CC1C=CS:

[OH2+]C1CC1C=CS: O, 822
OC1CC1C=C[SH2+]: S, 796

C#CC1CC1N(C)C:

C#CC1CC1[NH+](C)C: N, 955

C#CCC1CC1B(O)O:

C#CCC1CC1B(O)[OH2+]: O, 809

C#CCC1CC1P(C)C:

C#CCC1CC1[PH+](C)C: P, 969